Heats of reaction, calculated (gas phase, 298.15 K, ±3 kJ/mol)

| reaction | ΔH (kJ/mol) |
| --- | --- |
| COP(C)(=O)OCC(F)(F)F + O ⇌ CO + CP(=O)(O)OCC(F)(F)F | 12.7 |
| COP(C)(=O)OCC(F)(F)F + C ⇌ CC(F)(F)F + COP(C)(=O)OC | 2.8 |
| COP(C)(=O)OCC(F)(F)F + ClCl ⇌ CP(=O)(OCCl)OCC(F)(F)F + Cl | -119.9 |
| COP(C)(=O)OCC(F)(F)F + O ⇌ COP(C)(=O)O + OCC(F)(F)F | 4.0 |
| COP(C)(=O)OCC(F)(F)F + C ⇌ CCOP(C)(=O)OC + FC(F)F | 22.8 |
| COP(C)(=O)OCC(F)(F)F + ClCl ⇌ COP(=O)(CCl)OCC(F)(F)F + Cl | -86.2 |